Electron affinities of radicals (computed, isolated molecules, 298.15 K, from a machine-learned potential, ±0.02 eV):

| radical | anion | electron affinity (eV) |
| --- | --- | --- |
| O=C([N]CCc1ccccc1)NC[N+](=O)[O-] | O=C([N-]CCc1ccccc1)NC[N+](=O)[O-] | 3.161 |
| O=C([N]C[N+](=O)[O-])NCCc1ccccc1 | O=C([N-]C[N+](=O)[O-])NCCc1ccccc1 | 3.471 |
| [S]c1cccc2cc(C3CC3)[nH]c12 | [S-]c1cccc2cc(C3CC3)[nH]c12 | 2.364 |
| Sc1cccc2c1[N]C(C1CC1)=C2 | Sc1cccc2cc(C3CC3)[n-]c12 | 2.586 |
| C=C(C)[C](O)C(=O)C[N+](=O)[O-] | C=C(C)[C-](O)C(=O)C[N+](=O)[O-] | 2.227 |
| C=C(C)C([O])C(=O)C[N+](=O)[O-] | C=C(C)C([O-])C(=O)C[N+](=O)[O-] | 3.260 |
| [CH2]C(=O)PC | [CH2-]C(=O)PC | 2.178 |